**Bonds broken and formed (computed, isolated molecules, 298.15 K, bond dissociation enthalpies in kJ/mol, ±2 kJ/mol)**

CC(=O)c1ccc(F)cc1 + N (ammonia) -> NF + CC(=O)c1ccccc1 (acetophenone)
Broken: F-C in CC(=O)c1ccc(F)cc1 531, N-H in N (ammonia) 449
Formed: F-N in NF 292, C-H in CC(=O)c1ccccc1 (acetophenone) 472
ΔH = 980 - 764 = 216 kJ/mol